## Conformers, computed (gas phase, atoms numbered as in the SMILES, hydrogens last, ±0.004 eV)

### CC(=O)N(CC(F)(F)F)c1nnno1

conformer: shape | energy above the lowest (eV)
1: C1-C2-N4-C5 -178°; C2-N4-C5-C6 94°; N4-C5-C6-F7 -59°; C2-N4-C10-N11 -8° | 0.000
2: C1-C2-N4-C5 7°; C2-N4-C5-C6 92°; N4-C5-C6-F7 -62°; C2-N4-C10-N11 170° | 0.161
3: C1-C2-N4-C5 -5°; C2-N4-C5-C6 101°; N4-C5-C6-F7 -63°; C2-N4-C10-N11 -27° | 0.292

19
CC(=O)N(CC(F)(F)F)c1nnno1 conformer 1, 0.000 eV
C -1.2023 1.0103 1.9726
C -0.0980 0.1024 1.5332
O 0.4955 -0.6300 2.2826
N 0.2790 0.0929 0.1566
C 1.3235 -0.8461 -0.2271
C 0.7410 -2.1511 -0.7308
F -0.0225 -2.7415 0.1858
F -0.0140 -1.9688 -1.8185
F 1.7294 -2.9863 -1.0520
C -0.2187 0.9338 -0.7977
N -1.1970 1.7963 -0.7080
N -1.2370 2.3653 -1.9535
N -0.3843 1.9065 -2.7325
O 0.3533 0.9118 -1.9905
H -2.1184 0.7970 1.4281
H -0.9564 2.0504 1.7741
H -1.3378 0.8445 3.0353
H 1.9447 -0.4240 -1.0102
H 1.9198 -1.0634 0.6526

19
CC(=O)N(CC(F)(F)F)c1nnno1 conformer 2, 0.161 eV
C 1.6870 1.3910 -1.0768
C 0.2631 1.4302 -0.5894
O -0.3813 2.4424 -0.5400
N -0.3078 0.1841 -0.2215
C 0.4584 -1.0508 -0.1660
C 1.0321 -1.3058 1.2155
F 1.8915 -0.3439 1.5782
F 1.6967 -2.4618 1.2130
F 0.0901 -1.3644 2.1492
C -1.6483 0.0580 0.0552
N -2.2470 -1.0944 0.2130
N -3.5464 -0.7484 0.4517
N -3.7305 0.4816 0.4443
O -2.4475 1.0943 0.1755
H 2.3631 0.9744 -0.3353
H 1.7636 0.8009 -1.9899
H 1.9697 2.4147 -1.2925
H -0.1894 -1.8861 -0.4152
H 1.2829 -1.0161 -0.8690

19
CC(=O)N(CC(F)(F)F)c1nnno1 conformer 3, 0.292 eV
C 0.7560 -0.1678 2.3401
C 0.0676 0.7964 1.4098
O -0.4261 1.8237 1.7815
N 0.0580 0.4402 0.0337
C 0.7543 -0.7225 -0.4872
C -0.1830 -1.8916 -0.7255
F -0.7457 -2.3148 0.4103
F 0.4970 -2.9114 -1.2497
F -1.1671 -1.5708 -1.5627
C -0.5840 1.2493 -0.8784
N -1.5821 2.0629 -0.6959
N -1.7995 2.5781 -1.9514
N -1.0257 2.1222 -2.8124
O -0.1556 1.2001 -2.1331
H 0.3929 -1.1851 2.2217
H 1.8332 -0.1585 2.1734
H 0.5584 0.1782 3.3481
H 1.2334 -0.4848 -1.4330
H 1.5180 -1.0440 0.2108

### CC(=O)N(C[C@@]1(N)CCC[C@H]2CNS[C@@H]21)c1c[nH]nn1

1: C1-C2-N4-C5 174°; C2-N4-C5-C6 107°; N4-C5-C6-N7 70°; C5-C6-N7-H26 47°; C2-N4-C16-C17 -57°; C5 on C6 equatorial; N7 on C6 axial; C12 on C11 equatorial; S14 on C15 equatorial | 0.000
2: C1-C2-N4-C5 7°; C2-N4-C5-C6 94°; N4-C5-C6-N7 -66°; C5-C6-N7-H26 -82°; C2-N4-C16-C17 -13°; C5 on C6 equatorial; N7 on C6 axial; C12 on C11 equatorial; S14 on C15 equatorial | 0.007
3: C1-C2-N4-C5 -6°; C2-N4-C5-C6 -100°; N4-C5-C6-N7 -165°; C5-C6-N7-H26 57°; C2-N4-C16-C17 15°; C5 on C6 equatorial; N7 on C6 axial; C12 on C11 equatorial; S14 on C15 equatorial | 0.035
4: C1-C2-N4-C5 -1°; C2-N4-C5-C6 -98°; N4-C5-C6-N7 70°; C5-C6-N7-H26 -70°; C2-N4-C16-C17 13°; C5 on C6 equatorial; N7 on C6 axial; C12 on C11 equatorial; S14 on C15 equatorial | 0.139
5: C1-C2-N4-C5 -170°; C2-N4-C5-C6 -91°; N4-C5-C6-N7 60°; C5-C6-N7-H26 -81°; C2-N4-C16-C17 108°; C5 on C6 equatorial; N7 on C6 axial; C12 on C11 equatorial; S14 on C15 equatorial; hydrogen bond N7-H···O3 2.25 Å | 0.148

### CC(=O)N(C[C@@]1(N)CCC[C@H]2CNS[C@H]21)c1c[nH]nn1

1: C1-C2-N4-C5 174°; C2-N4-C5-C6 96°; N4-C5-C6-N7 -54°; C5-C6-N7-H26 -41°; C2-N4-C16-C17 120°; C5 on C6 equatorial; N7 on C6 axial; C12 on C11 equatorial; S14 on C15 axial | 0.000
2: C1-C2-N4-C5 1°; C2-N4-C5-C6 -108°; N4-C5-C6-N7 173°; C5-C6-N7-H26 64°; C2-N4-C16-C17 25°; C5 on C6 equatorial; N7 on C6 axial; C12 on C11 equatorial; S14 on C15 axial | 0.073
3: C1-C2-N4-C5 1°; C2-N4-C5-C6 100°; N4-C5-C6-N7 21°; C5-C6-N7-H26 66°; C2-N4-C16-C17 2°; C5 on C6 equatorial; N7 on C6 axial; C12 on C11 equatorial; S14 on C15 axial; hydrogen bond N7-H···N20 2.24 Å | 0.080
4: C1-C2-N4-C5 3°; C2-N4-C5-C6 102°; N4-C5-C6-N7 30°; C5-C6-N7-H26 -56°; C2-N4-C16-C17 -5°; C5 on C6 equatorial; N7 on C6 axial; C12 on C11 equatorial; S14 on C15 axial | 0.116
5: C1-C2-N4-C5 174°; C2-N4-C5-C6 95°; N4-C5-C6-N7 -44°; C5-C6-N7-H26 -167°; C2-N4-C16-C17 -53°; C5 on C6 equatorial; N7 on C6 axial; C12 on C11 equatorial; S14 on C15 axial; hydrogen bond N7-H···O3 2.26 Å | 0.139

### CC(=O)N(C[C@@H]1C[C@@]2(NO)CCN[C@H]2S1)c1nc(O)ccc1N

1: C1-C2-N4-C5 -179°; C2-N4-C5-C6 103°; N4-C5-C6-C7 -71°; C7-C8-N9-O10 73°; C8-N9-O10-H33 -110°; hydrogen bond O10-H···O3 1.82 Å | 0.000
2: C1-C2-N4-C5 -169°; C2-N4-C5-C6 -101°; N4-C5-C6-C7 151°; C7-C8-N9-O10 45°; C8-N9-O10-H33 130°; hydrogen bond N9-H···O3 2.01 Å | 0.114
3: C1-C2-N4-C5 168°; C2-N4-C5-C6 105°; N4-C5-C6-C7 68°; C7-C8-N9-O10 48°; C8-N9-O10-H33 126° | 0.123
4: C1-C2-N4-C5 -167°; C2-N4-C5-C6 -98°; N4-C5-C6-C7 59°; C7-C8-N9-O10 59°; C8-N9-O10-H33 129° | 0.153
5: C1-C2-N4-C5 -177°; C2-N4-C5-C6 61°; N4-C5-C6-C7 163°; C7-C8-N9-O10 -69°; C8-N9-O10-H33 125° | 0.169

### CC(=O)N(C[C@@H]1C[C@]2(NO)CCN[C@@H]2S1)c1nc(O)ccc1N

1: C1-C2-N4-C5 -1°; C2-N4-C5-C6 -92°; N4-C5-C6-C7 -62°; C7-C8-N9-O10 -174°; C8-N9-O10-H33 -125°; hydrogen bond N23-H···O3 1.95 Å | 0.000
2: C1-C2-N4-C5 171°; C2-N4-C5-C6 73°; N4-C5-C6-C7 165°; C7-C8-N9-O10 -177°; C8-N9-O10-H33 -130° | 0.028
3: C1-C2-N4-C5 -168°; C2-N4-C5-C6 -148°; N4-C5-C6-C7 179°; C7-C8-N9-O10 170°; C8-N9-O10-H33 128° | 0.059
4: C1-C2-N4-C5 172°; C2-N4-C5-C6 99°; N4-C5-C6-C7 -71°; C7-C8-N9-O10 40°; C8-N9-O10-H33 125° | 0.102
5: C1-C2-N4-C5 169°; C2-N4-C5-C6 104°; N4-C5-C6-C7 -69°; C7-C8-N9-O10 72°; C8-N9-O10-H33 -133° | 0.157

### CC(=O)N(C[C@@H]1CCc2ccccc2C1)[C@@H]1C[C@@H](Cl)CC[C@@H]1S

1: C1-C2-N4-C5 -3°; C2-N4-C5-C6 103°; N4-C5-C6-C7 -56°; C2-N4-C16-C17 -158°; C21-C22-S23-H49 65°; N4 on C16 equatorial; Cl19 on C18 axial; S23 on C22 axial | 0.000
2: C1-C2-N4-C5 -178°; C2-N4-C5-C6 71°; N4-C5-C6-C7 179°; C2-N4-C16-C17 -135°; C21-C22-S23-H49 -70°; N4 on C16 axial; Cl19 on C18 equatorial; S23 on C22 equatorial | 0.115
3: C1-C2-N4-C5 -12°; C2-N4-C5-C6 119°; N4-C5-C6-C7 77°; C2-N4-C16-C17 49°; C21-C22-S23-H49 -141°; N4 on C16 equatorial; Cl19 on C18 axial; S23 on C22 axial | 0.129
4: C1-C2-N4-C5 5°; C2-N4-C5-C6 -105°; N4-C5-C6-C7 -170°; C2-N4-C16-C17 -83°; C21-C22-S23-H49 41°; N4 on C16 equatorial; Cl19 on C18 axial; S23 on C22 axial | 0.151